**Tautomeric equilibria, calculated (isolated molecules, 298.15 K, ±1.2 to 3 kJ/mol)**

tautomer A: tautomer B | ΔH (A to B) (kJ/mol) | ΔG (A to B) (kJ/mol)
[N-]=[N+]=NC1CCCC1=C(N)O: [N-]=[N+]=NC1CCCC1C(N)=O | -84 | -84
[N-]=[N+]=NC1CCCC1C(=N)O: [N-]=[N+]=NC1CCCC1C(N)=O | -52 | -52
N#CCC1C=CCCC1=C(O)O: N#CCC1C=CCCC1C(=O)O | -97 | -98
CC(O)=NCC(O)C=O: CC(=O)NCC(=O)CO | -64 | -73
CC(=O)NCC(O)=CO: CC(=O)NCC(=O)CO | -23 | -28
C=C(O)NC=C(O)CO: CC(=O)NCC(=O)CO | -140 | -143
CC(O)=NC=C(O)CO: CC(=O)NCC(=O)CO | -75 | -78
Fc1nnn[nH]1: Fc1nn[nH]n1 | -17 | -17
COC1CC(NC(C)=O)=C(O)O1: COC1CC(NC(C)=O)C(=O)O1 | -84 | -87
COC1CC(N=C(C)O)=C(O)O1: COC1CC(NC(C)=O)C(=O)O1 | -151 | -154
C=C(O)NC1=C(O)OC(OC)C1: COC1CC(NC(C)=O)C(=O)O1 | -211 | -211
C=C(O)NC1CC(OC)OC1=O: COC1CC(NC(C)=O)C(=O)O1 | -107 | -113
C#Cc1ncc(Cc2ccccc2)[nH]1: C#Cc1nc(Cc2ccccc2)c[nH]1 | 1 | 1